Geometry, computed (gas phase, Å, at the energy minimum):

O=[N+]([O-])[C@H]1CCC=C[C@@H]1[C@@H]1CO1, C8H11NO3:

Rotational constants (GHz): 1.150, 0.945, 0.584

23
O=[N+]([O-])[C@H]1CCC=C[C@@H]1[C@@H]1CO1
C -1.51 -0.90 0.77
O -2.92 -0.73 0.65
H 1.15 -0.80 0.77
H 2.22 2.64 -0.29
C 1.65 0.63 -0.77
O 0.31 -1.50 -2.20
C -0.67 0.08 -0.01
C 0.75 -0.43 -0.17
C 0.45 2.17 0.79
H -1.59 1.76 1.10
H -2.32 -1.94 -0.99
N 0.73 -1.65 -1.06
H -1.18 -1.11 1.78
C -0.65 1.42 0.68
H 0.39 3.11 1.33
C 1.78 1.78 0.22
C -2.33 -1.90 0.09
H 1.21 0.97 -1.71
O 1.14 -2.70 -0.59
H -1.12 0.18 -1.00
H 2.63 0.21 -1.00
H -2.58 -2.83 0.60
H 2.47 1.52 1.02

O=C(O)c1cc(-c2ccccc2)ccc1C1CC1, C16H14O2:

Rotational constants (GHz): 0.915, 0.224, 0.189

32
O=C(O)c1cc(-c2ccccc2)ccc1C1CC1
H -1.48 2.56 -0.17
C -2.00 1.31 -2.48
H 3.10 -1.90 5.11
C -1.04 1.57 -0.19
C 0.26 -0.14 0.91
C -0.85 -1.42 -2.46
H 1.06 -0.54 5.46
C 2.19 -1.40 1.88
H -2.89 3.22 -3.18
C 2.93 -1.86 2.97
C 2.53 -1.55 4.26
C -0.65 -0.50 -1.32
C -1.23 0.79 -1.32
H -2.92 0.79 -2.69
H -0.16 -2.96 -3.25
H 0.51 -1.94 -0.24
O -1.73 -1.36 -3.28
H 2.53 -1.63 0.87
C 0.65 -0.33 3.37
H -0.25 0.25 3.54
C -1.98 2.78 -2.82
H -0.18 1.77 1.76
O 0.08 -2.40 -2.50
H 3.82 -2.45 2.80
C 0.09 -0.94 -0.22
C -0.32 1.12 0.91
C 1.04 -0.63 2.07
H -0.19 1.79 -3.67
H -1.36 3.43 -2.22
H -1.70 1.56 -4.67
C -1.27 1.79 -3.71
C 1.38 -0.78 4.46

Nc1ccc(C(=O)/C=C\[C@H](O)c2cccs2)cc1, C14H13NO2S:

Rotational constants (GHz): 1.169, 0.139, 0.130

31
Nc1ccc(C(=O)/C=C\[C@H](O)c2cccs2)cc1
H -6.81 0.73 1.52
N 6.09 0.15 -0.66
C -4.82 -0.09 0.99
C -3.55 0.39 0.87
H 4.93 -1.98 0.38
H -1.83 -2.18 0.21
H -0.08 0.44 -2.09
C 1.97 -0.57 -0.51
H 2.49 -2.41 0.45
H 6.37 1.11 -0.76
C -1.69 0.20 -0.78
H 6.66 -0.36 -0.01
C -5.17 2.13 1.54
C 4.23 -1.26 -0.02
S -3.49 2.07 1.23
C -0.43 -0.01 -1.17
C -5.76 0.91 1.37
H 4.19 1.79 -1.52
C 2.46 0.61 -1.06
H -1.58 -0.29 1.29
C 0.52 -0.87 -0.42
C 4.73 -0.07 -0.58
C 3.82 0.86 -1.09
C 2.88 -1.50 0.02
O -2.68 -1.72 0.29
O 0.12 -1.82 0.24
C -2.31 -0.36 0.48
H -5.63 3.06 1.83
H -5.06 -1.13 0.80
H -2.33 0.81 -1.40
H 1.78 1.35 -1.45

NS(=O)(=O)c1cc(Oc2cccc3ccccc23)co1, C14H11NO4S:

Rotational constants (GHz): 0.872, 0.136, 0.129

31
NS(=O)(=O)c1cc(Oc2cccc3ccccc23)co1
H -0.57 -0.19 1.67
O -3.17 4.98 0.06
H 0.06 2.26 0.02
H 2.08 -2.84 -3.93
C 2.11 -2.24 1.34
C -0.96 1.94 -0.06
C 0.18 -0.80 1.18
C 3.06 -3.37 -2.08
C -2.07 2.67 0.26
O -0.77 -0.36 -1.01
H -3.68 4.65 2.45
H 1.17 -1.33 3.02
H 3.82 -3.72 -0.12
O -0.84 4.75 0.95
C 1.13 -1.76 -0.85
C -2.83 0.75 -0.42
H 2.87 -2.74 1.93
H -3.62 0.06 -0.66
S -2.19 4.30 0.84
C 3.07 -3.22 -0.72
C 2.11 -2.41 -0.06
H 3.80 -3.99 -2.56
C 2.08 -2.71 -2.85
H 0.38 -1.42 -2.84
C 0.17 -0.95 -0.18
C -1.48 0.68 -0.50
C 1.17 -1.45 1.94
N -2.82 4.13 2.33
C 1.13 -1.92 -2.25
H -2.14 4.28 3.06
O -3.21 1.97 0.04

C=CCc1cccc(-c2ccc(F)cc2)c1, C15H13F:

Rotational constants (GHz): 1.034, 0.257, 0.212

29
C=CCc1cccc(-c2ccc(F)cc2)c1
H 3.41 0.24 0.71
C -4.29 0.35 -0.64
C 3.52 0.67 -2.62
H -2.80 1.59 1.11
F 4.39 0.97 -3.59
C -2.84 0.54 1.40
H 5.02 0.78 -1.10
C -3.71 -0.20 0.42
C -0.53 0.25 0.45
C 0.76 -0.28 0.47
H 1.89 0.51 -3.98
H 0.50 -2.08 3.33
C 1.30 0.14 -1.93
C -1.07 -0.88 2.50
H 2.11 -1.56 1.54
C 3.07 0.28 -0.31
H -3.29 0.49 2.39
H -0.82 0.92 -0.35
C 3.98 0.59 -1.31
H -1.77 -1.11 3.29
C 1.12 -1.12 1.52
H -3.84 -1.26 0.61
H -4.89 -0.24 -1.32
C -1.45 -0.04 1.46
C 1.72 0.05 -0.60
C 2.20 0.45 -2.95
H 0.27 -0.05 -2.18
C 0.21 -1.42 2.53
H -4.17 1.40 -0.86

CSC=N, C2H5NS:

Rotational constants (GHz): 18.845, 3.574, 3.063

9
CSC=N
N 2.18 -0.69 -0.85
H -1.78 0.47 -0.48
H -1.85 1.19 1.13
H 0.21 -1.18 -0.85
H -1.56 -0.54 0.97
C 0.98 -0.49 -0.50
H 2.81 0.01 -0.46
C -1.37 0.43 0.52
S 0.39 0.80 0.53